Bond lengths and angles, computed (isolated molecules, atoms numbered as in the SMILES, hydrogens last):

C#C[C@@H]1C(=O)OC[C@H]1CCO

bond: length (Å)
C1#C2: 1.205
C2-C3: 1.454
C3-C4: 1.534
C4=O5: 1.191
C4-O6: 1.352
O6-C7: 1.436
C7-C8: 1.524
C8-C9: 1.518
C9-C10: 1.523
C10-O11: 1.416
C8-C3: 1.533
C1-H12: 1.062
C3-H13: 1.096
C7-H14: 1.086
C7-H15: 1.092
C8-H16: 1.091
C9-H17: 1.095
C9-H18: 1.092
C10-H19: 1.089
C10-H20: 1.093
O11-H21: 0.961

angle: value (degrees)
C1-C2-C3: 177.8
C2-C3-C4: 112.6
C2-C3-C8: 115.4
C4-C3-C8: 102.8
C3-C4-O5: 128.0
C3-C4-O6: 108.8
O5-C4-O6: 123.2
C4-O6-C7: 110.6
O6-C7-C8: 106.1
C7-C8-C9: 113.4
C7-C8-C3: 100.8
C9-C8-C3: 116.0
C8-C9-C10: 113.5
C9-C10-O11: 112.5

C#C[C@@H]1C(=O)OC[C@H]1CCl

bond: length (Å)
C1#C2: 1.204
C2-C3: 1.452
C3-C4: 1.529
C4=O5: 1.191
C4-O6: 1.356
O6-C7: 1.436
C7-C8: 1.524
C8-C9: 1.512
C9-Cl10: 1.787
C8-C3: 1.528
C1-H11: 1.062
C3-H12: 1.095
C7-H13: 1.086
C7-H14: 1.090
C8-H15: 1.093
C9-H16: 1.086
C9-H17: 1.087

angle: value (degrees)
C1-C2-C3: 177.8
C2-C3-C4: 114.2
C2-C3-C8: 115.0
C4-C3-C8: 102.3
C3-C4-O5: 128.3
C3-C4-O6: 108.6
O5-C4-O6: 123.0
C4-O6-C7: 110.9
O6-C7-C8: 105.3
C7-C8-C9: 115.9
C7-C8-C3: 101.2
C9-C8-C3: 115.5
C8-C9-Cl10: 112.7

C#C[C@@H]1C(=O)OC[C@@H]1Cl

bond: length (Å)
C1#C2: 1.203
C2-C3: 1.449
C3-C4: 1.533
C4=O5: 1.189
C4-O6: 1.357
O6-C7: 1.431
C7-C8: 1.522
C8-Cl9: 1.779
C8-C3: 1.527
C1-H10: 1.062
C3-H11: 1.096
C7-H12: 1.092
C7-H13: 1.084
C8-H14: 1.084

angle: value (degrees)
C1-C2-C3: 179.5
C2-C3-C4: 114.6
C2-C3-C8: 117.8
C4-C3-C8: 102.1
C3-C4-O5: 128.4
C3-C4-O6: 108.2
O5-C4-O6: 123.4
C4-O6-C7: 110.7
O6-C7-C8: 105.7
C7-C8-Cl9: 110.3
C7-C8-C3: 100.6
Cl9-C8-C3: 111.4

C#C[C@@H]1C(=O)OC[C@@H]1c1ccco1

bond: length (Å)
C1#C2: 1.204
C2-C3: 1.459
C3-C4: 1.535
C4=O5: 1.191
C4-O6: 1.355
O6-C7: 1.434
C7-C8: 1.524
C8-C9: 1.480
C9:C10: 1.357
C10:C11: 1.432
C11:C12: 1.353
C12:O13: 1.360
C8-C3: 1.545
O13:C9: 1.364
C1-H14: 1.062
C3-H15: 1.087
C7-H16: 1.085
C7-H17: 1.090
C8-H18: 1.091
C10-H19: 1.075
C11-H20: 1.075
C12-H21: 1.074

angle: value (degrees)
C1-C2-C3: 178.1
C2-C3-C4: 109.1
C2-C3-C8: 113.1
C4-C3-C8: 101.2
C3-C4-O5: 127.8
C3-C4-O6: 109.0
O5-C4-O6: 123.2
C4-O6-C7: 110.6
O6-C7-C8: 105.1
C7-C8-C9: 114.0
C7-C8-C3: 100.6
C9-C8-C3: 117.3
C8-C9-C10: 134.0
C8-C9-O13: 115.8